Proton affinities of NCc1cc(CF)n[nH]1, calculated (gas phase, 298.15 K, ±0.5 kcal/mol):

ion formed: atom | proton affinity (kcal/mol)
NCc1cc(CF)[nH+][nH]1: N | 222.7
[NH3+]Cc1cc(CF)n[nH]1: N | 209.8